# Conformers of CS[C@@H]1NCC[C@@H]1N[C@H]1C[C@@H](/C=N\c2ccccc2)CCO1 (computed, isolated molecules, atoms numbered as in the SMILES, hydrogens last, ±0.4 kJ/mol)

| conformer | shape | energy above the lowest (kJ/mol) |
| --- | --- | --- |
| 1 | C1-S2-C3-N4 -64°; C6-C7-N8-C9 157°; C7-N8-C9-C10 -75°; C10-C11-C12-N13 -111°; C12-N13-C14-C15 88°; N8 on C9 equatorial; C12 on C11 equatorial | 0.0 |
| 2 | C1-S2-C3-N4 48°; C6-C7-N8-C9 167°; C7-N8-C9-C10 165°; C10-C11-C12-N13 -122°; C12-N13-C14-C15 103°; N8 on C9 equatorial; C12 on C11 equatorial | 0.7 |
| 3 | C1-S2-C3-N4 -67°; C6-C7-N8-C9 127°; C7-N8-C9-C10 -70°; C10-C11-C12-N13 -134°; C12-N13-C14-C15 92°; N8 on C9 equatorial; C12 on C11 equatorial | 3.1 |
| 4 | C1-S2-C3-N4 50°; C6-C7-N8-C9 172°; C7-N8-C9-C10 153°; C10-C11-C12-N13 -74°; C12-N13-C14-C15 -75°; N8 on C9 equatorial; C12 on C11 equatorial | 3.4 |
| 5 | C1-S2-C3-N4 -68°; C6-C7-N8-C9 153°; C7-N8-C9-C10 173°; C10-C11-C12-N13 -150°; C12-N13-C14-C15 -99° | 18.4 |